Proton affinities of CC(C)OC(=O)CF, computed (gas phase, 298.15 K, from a machine-learned potential, ±0.5 kcal/mol)

ion formed	atom	proton affinity (kcal/mol)
CC(C)OC(=[OH+])CF	O	198.5
CC(C)[OH+]C(=O)CF	O	180.7